**Calculated enthalpies of homolysis (isolated molecules, 298.15 K, ±0.5 kcal/mol)**

NCc1ccc2ccoc2c1

bond  radicals formed             enthalpy of homolysis (kcal/mol)
C-N   [NH2] + [CH2]c1ccc2ccoc2c1  72.4
C-H   N[CH]c1ccc2ccoc2c1 + [H]    80.3
C-C   [CH2]N + [c]1ccc2ccoc2c1    95.4
N-H   [NH]Cc1ccc2ccoc2c1 + [H]    100.5
C-H   NCc1[c]cc2ccoc2c1 + [H]     112.9
C-H   NCc1c[c]c2ccoc2c1 + [H]     113.2
C-H   NCc1[c]c2occc2cc1 + [H]     114.8
C-H   NCc1ccc2c[c]oc2c1 + [H]     119.2
C-H   NCc1ccc2[c]coc2c1 + [H]     120.1

COc1cc(-c2ccccc2)n[nH]1

bond  radicals formed                    enthalpy of homolysis (kcal/mol)
C-O   [CH3] + [O]c1cc(-c2ccccc2)n[nH]1   54.7
N-H   COC1=CC(c2ccccc2)=N[N]1 + [H]      92.5
C-H   [CH2]Oc1cc(-c2ccccc2)n[nH]1 + [H]  99.1
C-O   C[O] + [c]1cc(-c2ccccc2)n[nH]1     107.5
C-H   COc1cc(-c2[c]cccc2)n[nH]1 + [H]    112.2
C-H   COc1cc(-c2c[c]ccc2)n[nH]1 + [H]    112.4
C-H   COc1cc(-c2cc[c]cc2)n[nH]1 + [H]    112.8
C-H   COc1[c]c(-c2ccccc2)n[nH]1 + [H]    120.3
C-C   COc1c[c]n[nH]1 + [c]1ccccc1        123.5

Sc1ccc(Cl)o1

bond  radicals formed       enthalpy of homolysis (kcal/mol)
S-H   [S]c1ccc(Cl)o1 + [H]  72.2
C-S   [SH] + Clc1cc[c]o1    95.4
C-Cl  Sc1cc[c]o1 + [Cl]     100.6
C-H   Sc1[c]cc(Cl)o1 + [H]  120.3
C-H   Sc1c[c]c(Cl)o1 + [H]  121.1

O=[N+]([O-])c1cc(O)n[nH]1

bond  radicals formed                    enthalpy of homolysis (kcal/mol)
C-N   O=[N+][O-] + Oc1c[c][nH]n1         75.9
O-H   [O]c1cc([N+](=O)[O-])[nH]n1 + [H]  90.8
N-H   O=[N+]([O-])C1=CC(O)=N[N]1 + [H]   101.7
C-O   O=[N+]([O-])c1c[c]n[nH]1 + [OH]    118.3
C-H   O=[N+]([O-])c1[c]c(O)n[nH]1 + [H]  123.8

CS(=O)(=O)NCc1ccccc1

bond  radicals formed                 enthalpy of homolysis (kcal/mol)
C-S   [CH3] + O=[S](=O)NCc1ccccc1     74.9
N-S   C[S](=O)=O + [NH]Cc1ccccc1      76.1
C-N   CS([NH])(=O)=O + [CH2]c1ccccc1  76.6
C-H   CS(=O)(=O)N[CH]c1ccccc1 + [H]   84.6
C-C   [CH2]NS(C)(=O)=O + [c]1ccccc1   98.7
N-H   CS(=O)(=O)[N]Cc1ccccc1 + [H]    101.3
C-H   [CH2]S(=O)(=O)NCc1ccccc1 + [H]  104.2
C-H   CS(=O)(=O)NCc1c[c]ccc1 + [H]    112.9
C-H   CS(=O)(=O)NCc1cc[c]cc1 + [H]    112.9
C-H   CS(=O)(=O)NCc1[c]cccc1 + [H]    113.0

FC1COC(S)C1

bond  radicals formed       enthalpy of homolysis (kcal/mol)
C-S   FC1C[CH]OC1 + [SH]    71.7
S-H   FC1COC([S])C1 + [H]   88.3
C-H   FC1CO[C](S)C1 + [H]   92.8
C-H   FC1[CH]OC(S)C1 + [H]  93.7
C-H   FC1[CH]C(S)OC1 + [H]  99.1
C-H   F[C]1COC(S)C1 + [H]   100.8
C-F   [F] + SC1C[CH]CO1     112.3